**Conformers (calculated, isolated molecules, atoms numbered as in the SMILES, hydrogens last, from a machine-learned potential, ±0.1 kcal/mol)**

CN(C)CC(=O)OCCCl

conformer: shape | energy above the lowest (kcal/mol)
1: C1-N2-C4-C5 65°; N2-C4-C5-O6 -1°; C4-C5-O7-C8 -180°; C5-O7-C8-C9 78°; O7-C8-C9-Cl10 62° | 0.00
2: C1-N2-C4-C5 65°; N2-C4-C5-O6 -76°; C4-C5-O7-C8 -178°; C5-O7-C8-C9 79°; O7-C8-C9-Cl10 64° | 0.50
3: C1-N2-C4-C5 71°; N2-C4-C5-O6 3°; C4-C5-O7-C8 -177°; C5-O7-C8-C9 77°; O7-C8-C9-Cl10 62° | 0.53
4: C1-N2-C4-C5 -71°; N2-C4-C5-O6 -4°; C4-C5-O7-C8 179°; C5-O7-C8-C9 76°; O7-C8-C9-Cl10 61° | 0.57
5: C1-N2-C4-C5 71°; N2-C4-C5-O6 3°; C4-C5-O7-C8 -178°; C5-O7-C8-C9 -82°; O7-C8-C9-Cl10 -176° | 0.60

O=C(/C=C/B(O)O)C[C@@H]1CO1

1: O1-C2-C3-C4 -172°; C3-C4-B5-O6 11°; C4-B5-O6-H14 -179°; C4-B5-O7-H15 2°; O1-C2-C8-C9 97° | 0.00
2: O1-C2-C3-C4 180°; C3-C4-B5-O6 -6°; C4-B5-O6-H14 -1°; C4-B5-O7-H15 180°; O1-C2-C8-C9 -1° | 0.20
3: O1-C2-C3-C4 -8°; C3-C4-B5-O6 -178°; C4-B5-O6-H14 179°; C4-B5-O7-H15 -179°; O1-C2-C8-C9 -90° | 3.60
4: O1-C2-C3-C4 -4°; C3-C4-B5-O6 0°; C4-B5-O6-H14 180°; C4-B5-O7-H15 180°; O1-C2-C8-C9 106° | 3.93

O=C(/C=C\B(O)O)C[C@@H]1CO1

1: O1-C2-C3-C4 7°; C3-C4-B5-O6 175°; C4-B5-O6-H14 180°; C4-B5-O7-H15 1°; O1-C2-C8-C9 108°; hydrogen bond O7-H···O1 1.72 Å | 0.00
2: O1-C2-C3-C4 0°; C3-C4-B5-O6 95°; C4-B5-O6-H14 179°; C4-B5-O7-H15 -179°; O1-C2-C8-C9 117° | 7.09
3: O1-C2-C3-C4 0°; C3-C4-B5-O6 -95°; C4-B5-O6-H14 180°; C4-B5-O7-H15 179°; O1-C2-C8-C9 -89° | 7.77
4: O1-C2-C3-C4 -2°; C3-C4-B5-O6 -93°; C4-B5-O6-H14 -180°; C4-B5-O7-H15 180°; O1-C2-C8-C9 105° | 7.90
5: O1-C2-C3-C4 126°; C3-C4-B5-O6 -10°; C4-B5-O6-H14 -179°; C4-B5-O7-H15 178°; O1-C2-C8-C9 69° | 10.85

NC(=O)c1cc(=O)cco1

1: H11-N1-C2-O3 0°; N1-C2-C4-C5 -180° | 0.00
2: H11-N1-C2-O3 -162°; N1-C2-C4-C5 27° | 3.11

CC[C@@H]1CCCO[C@@H]1C(C)=O

1: C1-C2-C3-C4 -153°; O7-C8-C9-C10 -14°; C2 on C3 axial; C9 on C8 equatorial | 0.00
2: C1-C2-C3-C4 178°; O7-C8-C9-C10 57°; C2 on C3 equatorial; C9 on C8 axial | 1.24
3: C1-C2-C3-C4 -69°; O7-C8-C9-C10 56°; C2 on C3 equatorial; C9 on C8 axial | 1.30
4: C1-C2-C3-C4 -147°; O7-C8-C9-C10 161°; C2 on C3 axial; C9 on C8 equatorial | 2.90
5: C1-C2-C3-C4 -59°; O7-C8-C9-C10 -11° | 3.97

CC[C@@H]1CCCO[C@H]1C(C)=O

1: C1-C2-C3-C4 -62°; O7-C8-C9-C10 34°; C2 on C3 equatorial; C9 on C8 equatorial | 0.00
2: C1-C2-C3-C4 -145°; O7-C8-C9-C10 38°; C2 on C3 equatorial; C9 on C8 equatorial | 0.88
3: C1-C2-C3-C4 -65°; O7-C8-C9-C10 -59°; C2 on C3 equatorial; C9 on C8 equatorial | 1.12
4: C1-C2-C3-C4 72°; O7-C8-C9-C10 -56°; C2 on C3 equatorial; C9 on C8 equatorial | 2.12
5: C1-C2-C3-C4 -72°; O7-C8-C9-C10 26° | 4.44